Reaction enthalpies from bond strengths, computed (isolated molecules, 298.15 K, bond dissociation enthalpies in kcal/mol, ±0.6 kcal/mol)

CCC(C)(C)Cc1ccccc1 + water (O) -> CC(C)(CCO)Cc1ccccc1 + hydrogen ([H][H]); broken C-H in CCC(C)(C)Cc1ccccc1 100.6, O-H in water (O) 118.6; formed C-O in CC(C)(CCO)Cc1ccccc1 92.6, H-H in hydrogen ([H][H]) 104.1; ΔH 219.2 - 196.7 = 22.5 kcal/mol